# Geometry, calculated (isolated molecules, Å, at the energy minimum)

29
C13H14O2
H -1.202 -2.026 2.120
C -2.582 0.325 -4.085
C 1.746 2.266 1.412
H -2.500 0.707 -5.097
H 0.803 2.494 1.910
H 1.495 -1.292 -0.413
H -3.063 1.072 -3.451
C -0.569 -1.393 0.176
C 2.762 1.784 2.409
H -2.690 -1.354 0.440
C 0.471 -1.126 -0.721
C 0.641 -1.036 2.291
C 2.318 0.710 3.403
C 1.400 -0.267 2.829
C -1.870 -1.160 -0.239
H -3.180 -0.587 -4.088
H 1.830 1.233 4.230
H 1.010 -0.438 -2.687
H 2.129 3.141 0.896
C -0.271 -1.919 1.562
C -2.152 -0.671 -1.517
C -1.107 -0.412 -2.394
H 3.214 0.238 3.801
O -1.259 0.068 -3.656
H 0.172 -2.915 1.497
H -3.178 -0.499 -1.802
H 1.534 1.471 0.697
C 0.211 -0.645 -1.989
O 3.885 2.229 2.466

Structure: COc1ccc(CC#CCC(C)=O)cc1

30
C9H14BF3O3
C -2.934 -0.024 0.658
C 1.209 0.478 -0.629
B 1.897 0.682 1.905
H -3.402 -1.336 -0.936
H -1.103 -1.014 -1.190
C -0.527 0.284 1.188
C 0.096 0.715 -1.636
F 1.116 -1.954 -2.459
H -1.767 1.649 0.123
H -3.264 0.336 1.628
H 2.121 0.984 -0.945
O 1.948 1.593 2.917
C 0.812 0.921 0.773
H 0.395 0.371 -2.626
H -4.590 -1.304 0.473
O 2.739 -0.386 1.954
H 0.654 2.003 0.707
C 2.049 -1.575 -1.579
C -1.218 0.072 -1.208
C -3.676 -0.935 0.030
H -0.027 1.799 -1.705
H 2.601 -0.978 1.209
H -0.408 -0.799 1.290
H -1.991 0.300 -1.943
H -0.817 0.666 2.169
O 1.537 -0.948 -0.514
F 2.665 -2.671 -1.156
C -1.640 0.559 0.172
H 2.593 1.343 3.582
F 2.933 -0.830 -2.249

Structure: C=C[C@@H]1CC[C@H](OC(F)(F)F)[C@H](B(O)O)C1

22
C6H12N2O2
H -1.581 -0.671 -0.609
O 2.194 -0.083 0.643
C -0.369 1.515 -1.304
H 0.308 -2.014 -1.374
H 2.619 -1.682 -0.509
H 1.495 0.590 0.678
H 2.025 -0.300 -1.418
H -1.318 1.194 1.876
C -0.661 -1.276 1.284
C 0.495 -1.451 -0.459
H -1.368 1.447 -1.757
H -2.339 1.543 0.468
C -0.657 -0.480 -0.043
O -1.191 -1.160 2.357
C -1.323 1.623 0.879
H 0.738 -2.894 1.247
H -0.084 2.563 -1.246
N 0.186 -2.209 0.758
N -0.350 0.933 0.033
C 1.898 -0.864 -0.487
H 0.338 1.001 -1.951
H -1.054 2.675 0.934

Structure: CN(C)[C@@H]1C(=O)N[C@@H]1CO

22
C6H12N2O2
N -1.953 -0.052 -0.887
H 1.753 1.433 -0.198
H 2.189 0.369 1.157
H 2.655 -2.042 -0.636
H -0.515 2.402 1.011
H 3.087 0.293 -0.374
H 0.992 -2.648 -0.549
H -2.008 2.617 0.095
O -2.047 1.272 1.672
H 1.799 -2.057 0.919
C -1.233 -1.196 -0.617
H -2.719 0.695 1.299
H -0.360 1.346 -1.247
O -1.426 -2.351 -0.882
C -0.893 0.864 -0.427
H -0.158 -0.478 1.180
C -0.126 -0.383 0.085
C 2.100 0.434 0.062
C 1.684 -1.905 -0.165
N 1.192 -0.568 -0.473
H -2.639 0.077 -1.614
C -1.371 1.877 0.590

Structure: CN(C)[C@@H]1C(=O)N[C@H]1CO

26
C12H11NO2
H 2.039 -1.407 0.969
O 1.609 0.375 0.020
H 3.435 -0.552 0.297
C -0.453 2.392 0.585
N -2.945 -1.027 -0.091
C -2.066 -0.995 0.915
O 2.457 1.034 1.995
H -0.551 0.046 2.020
H 2.907 -2.433 -1.163
C -1.228 0.080 1.177
C 2.394 -0.820 0.123
C 0.864 -2.030 -1.404
H -2.028 -1.876 1.541
H -2.330 2.038 -1.339
C 0.842 2.405 0.919
C -1.291 1.204 0.356
C 2.235 -1.575 -1.182
H -0.958 3.347 0.495
C -0.273 -2.398 -1.555
C -2.225 1.189 -0.678
H 2.550 -0.934 -2.006
H 1.329 3.341 1.152
C 1.714 1.211 1.061
H -1.285 -2.700 -1.669
H -3.729 0.026 -1.672
C -3.010 0.059 -0.864

Structure: C#CCCOC(=O)/C=C\c1ccncc1

48
C20H25NOS
H 2.121 -0.096 -1.851
H -2.247 -3.471 3.564
H -1.805 -3.032 -3.574
C -2.201 -3.890 0.191
H -2.932 -6.753 -2.653
C 1.714 4.511 1.595
H 0.492 -1.031 -0.482
C 2.588 3.228 -1.005
C -1.909 -3.266 -2.523
H 1.533 5.462 2.092
C -2.435 -4.871 -0.803
C 2.123 0.769 -1.182
C 2.620 2.008 -1.919
O 1.071 4.616 0.334
H 2.902 4.127 -1.535
H 0.529 3.655 -1.326
N 0.289 -0.213 0.079
H 3.290 3.075 -0.184
H -0.429 2.428 0.456
C 1.308 2.051 1.620
C -1.676 -2.303 -1.578
H 0.052 1.174 -1.502
H -1.392 -1.310 -1.900
S -2.566 -5.732 -3.433
H 2.793 0.529 -0.354
H -1.278 0.451 1.286
H -1.753 0.177 -0.384
C -2.293 -4.573 -2.135
C -2.353 -4.195 1.566
C -1.127 -0.213 0.434
C 0.629 2.219 0.264
H -2.651 -5.195 1.850
H 2.366 1.808 1.493
H -2.731 -5.864 -0.489
C 1.177 3.447 -0.471
H 0.864 1.212 2.154
C 1.174 3.349 2.408
H 0.120 3.535 2.632
C -1.739 -1.934 2.134
H 3.630 1.844 -2.294
C -1.811 -2.579 -0.192
H 1.709 3.289 3.358
H 2.796 4.403 1.465
C -1.578 -1.595 0.813
C 0.716 0.981 -0.639
C -2.128 -3.235 2.516
H -1.558 -1.187 2.896
H 1.985 2.191 -2.791

Structure: Sc1ccc2c(CN[C@@H]3CCC[C@@H]4OCCC[C@@H]43)cccc2c1